# Conformers (computed, gas phase, atoms numbered as in the SMILES, hydrogens last, ±0.4 kJ/mol)

## O[C@H]1C=COC1

conformer: shape, relative energy (kJ/mol)
1: H7-O1-C2-C3 -38°, 0.00
2: H7-O1-C2-C3 167°, 8.18

## Nc1ccc([C@@H]2C=C[C@H](C(F)F)C=C2)cc1

1: H17-N1-C2-C3 -27°; C4-C5-C6-C7 -116°; C8-C9-C10-F11 176°, 0.00
2: H17-N1-C2-C3 -27°; C4-C5-C6-C7 -141°; C8-C9-C10-F11 176°, 0.58
3: H17-N1-C2-C3 -27°; C4-C5-C6-C7 66°; C8-C9-C10-F11 -68°, 2.38